Enthalpies of isomers, calculated (isolated molecules, 298.15 K)

C18H17N3 (±0.3 kcal/mol):

| isomer | enthalpy above the lowest of these (kcal/mol) |
| --- | --- |
| C#Cc1cc(/C=N/c2c[nH]cc2C#N)ccc1C(C)(C)C | 0.0 |
| C#Cc1cc(/C=N\c2c[nH]cc2C#N)ccc1C(C)(C)C | 5.2 |

C4H10N2O (±0.17 kcal/mol):

| isomer | enthalpy above the lowest of these (kcal/mol) |
| --- | --- |
| NCC/C=N/CO | 0.0 |
| NCC/C=N\CO | 3.4 |

C8H11N7O5S (±0.9 kcal/mol):

| isomer | enthalpy above the lowest of these (kcal/mol) |
| --- | --- |
| COc1c[nH]c(NC(=O)c2nnn([C@H](O)S(C)(=O)=O)n2)n1 | 0.0 |
| COc1c(O)nnnc1[C@](C)(O)n1nnc(S(C)(=O)=O)n1 | 48.3 |

C4H11NO2Si (±0.4 kcal/mol):

| isomer | enthalpy above the lowest of these (kcal/mol) |
| --- | --- |
| NCCOC(=O)C[SiH3] | 8.4 |
| N[C@](O)([SiH3])C[C@@H]1CO1 | 45.2 |
| N[C@H](O)CC(=O)C[SiH3] | 9.6 |
| NC[C@H](C[SiH3])C(=O)O | 0.0 |
| COCNC(=O)C[SiH3] | 15.7 |

C16H21F3N2O2 (±0.3 kcal/mol):

| isomer | enthalpy above the lowest of these (kcal/mol) |
| --- | --- |
| CC(C)[C@]1([C@@H](O)c2cc(C(F)(F)F)ccc2C=O)CCNCN1 | 0.0 |
| CC(C)[C@]1([C@H](O)c2cc(C(F)(F)F)ccc2C=O)CCNCN1 | 1.2 |

C7H12NOP (±0.2 kcal/mol):

| isomer | enthalpy above the lowest of these (kcal/mol) |
| --- | --- |
| CP(C)/C=C\C=C/C(N)=O | 2.6 |
| CP(C)/C=C\C=C\C(N)=O | 1.6 |
| CP(C)/C=C/C=C/C(N)=O | 0.0 |

C5H14BNOSi (±0.4 kcal/mol):

| isomer | enthalpy above the lowest of these (kcal/mol) |
| --- | --- |
| C[Si](C)(C)BCC(N)=O | 18.2 |
| C[Si](C)(C)CBC(N)=O | 0.0 |

C5H11N3O2 (±0.2 kcal/mol):

| isomer | enthalpy above the lowest of these (kcal/mol) |
| --- | --- |
| CN(C)C/C=C/N[N+](=O)[O-] | 4.4 |
| CN(C)C/C=C\N[N+](=O)[O-] | 0.0 |